# Heats of reaction, calculated (gas phase, 298.15 K, from a machine-learned potential, ±3 kJ/mol)

{"reaction": "C=CC=C(C=O)C1CO1 + OO ⇌ C=CC=C(C(=O)O)C1CO1 + O", "type": "oxidation of the C(=O)-H group with hydrogen peroxide", "delta_h_kj_per_mol": -357.8}
{"reaction": "C=CC=C(C=O)C1CO1 + [H][H] ⇌ C=CCC(C=O)C1CO1", "type": "hydrogenation of the C=C bond", "delta_h_kj_per_mol": -86.2}
{"reaction": "CS(=O)(=O)C1CCCC1=O + [H][H] ⇌ CS(=O)(=O)C1CCCC1O", "type": "hydrogenation of the C=O bond", "delta_h_kj_per_mol": -63.1}
{"reaction": "CS(=O)(=O)C1CCCC1=O + CN ⇌ CN=C1CCCC1S(C)(=O)=O + O", "type": "imine formation with methylamine", "delta_h_kj_per_mol": -12.8}
{"reaction": "[N-]=[N+]=CC(=O)CCN + CO ⇌ COC(O)(C=[N+]=[N-])CCN", "type": "addition of methanol to the carbonyl group", "delta_h_kj_per_mol": 4.6}
{"reaction": "[N-]=[N+]=CC(=O)CCN + [H][H] ⇌ [N-]=[N+]=CC(O)CCN", "type": "hydrogenation of the C=O bond", "delta_h_kj_per_mol": -30.0}